Computed conformers (isolated molecules, atoms numbered as in the SMILES, hydrogens last, machine-learned potential, ±0.004 eV)

CN(C)[C@H]1CC[C@@H]2CCCC[C@H]2C1:

| conformer | shape | ΔE (eV) |
| --- | --- | --- |
| 1 | C1-N2-C4-C5 -73°; N2 on C4 equatorial; C8 on C7 equatorial; C11 on C12 equatorial; C6 on C7 equatorial; C13 on C12 equatorial | 0.000 |
| 2 | C1-N2-C4-C5 -180°; N2 on C4 equatorial; C8 on C7 equatorial; C11 on C12 equatorial; C6 on C7 equatorial; C13 on C12 equatorial | 0.002 |
| 3 | C1-N2-C4-C5 49° | 0.272 |
| 4 | C1-N2-C4-C5 -72° | 0.279 |
| 5 | C1-N2-C4-C5 176° | 0.281 |

CN(C)[C@H]1CC[C@@H]2CCCNC[C@H]21:

| conformer | shape | ΔE (eV) |
| --- | --- | --- |
| 1 | C1-N2-C4-C5 -60° | 0.000 |
| 2 | C1-N2-C4-C5 44° | 0.008 |
| 3 | C1-N2-C4-C5 -51° | 0.040 |
| 4 | C1-N2-C4-C5 69° | 0.121 |
| 5 | C1-N2-C4-C5 159° | 0.123 |